Geometry (calculated, gas phase, Å, at the energy minimum)

17
C5H7NO3S
O 1.874 0.124 -0.441
H -0.514 -2.071 -0.284
S -0.487 -0.841 1.742
C 0.273 -1.522 0.227
O -2.159 2.489 -2.828
C -0.719 1.075 -1.597
H 1.083 -2.187 0.519
C 1.022 -0.319 2.554
O -1.195 0.395 1.327
H -1.541 0.717 -3.598
H -0.724 1.733 -0.730
H 1.607 -1.198 2.819
N -0.057 -0.009 -1.667
C -1.544 1.452 -2.778
C 0.794 -0.383 -0.615
H 1.584 0.343 1.899
H 0.702 0.202 3.452

Structure: C[S@@](=O)CC(=O)/N=C/C=O

17
C5H7NO3S
H 2.290 -0.173 0.629
H -1.769 -0.963 2.497
O -0.168 1.850 -0.009
C 1.340 0.252 0.944
H -0.640 0.280 3.098
H -1.425 0.488 1.501
C 0.671 0.998 -0.189
S 0.312 -1.160 1.460
N 1.208 0.701 -1.445
H 1.477 0.907 1.802
C -0.866 -0.331 -2.316
C -1.021 -0.227 2.213
C 0.554 0.148 -2.382
H -1.384 -0.257 -1.355
O -0.229 -1.748 0.209
O -1.388 -0.773 -3.312
H 1.038 0.008 -3.345

Structure: C[S@@](=O)CC(=O)/N=C\C=O

15
C4H6FNO2S
H 0.064 -0.234 -2.098
H 0.523 -2.763 0.769
S -0.998 -1.228 -0.227
O 1.699 0.564 0.590
H -0.855 -2.338 1.819
O -1.752 -0.073 0.323
C 0.943 0.672 -0.344
C 0.430 -0.521 -1.116
F -0.762 3.717 -0.732
N 0.518 1.907 -0.843
H 0.507 -1.187 1.628
C -0.097 -1.950 1.143
C -0.408 2.525 -0.277
H -1.009 2.197 0.563
H 1.196 -1.289 -1.198

Structure: C[S@@](=O)CC(=O)/N=C/F

15
C4H6FNO2S
H -0.432 0.357 -2.215
H 1.184 -0.364 -1.928
S 0.787 1.435 -0.471
H -0.655 2.665 0.900
C -0.806 1.783 0.282
H -1.120 0.942 0.894
O -1.578 -1.254 -0.604
N 0.532 -1.923 0.019
C 0.680 -1.889 1.258
H 1.368 -2.523 1.798
H -1.535 1.990 -0.499
F 0.012 -1.072 2.070
C 0.267 -0.007 -1.465
O 1.680 0.944 0.601
C -0.384 -1.085 -0.641

Structure: C[S@@](=O)CC(=O)/N=C\F

17
C4H6N2O4S
C -0.833 1.885 1.856
H 1.016 2.260 -0.159
N 0.320 -0.653 -1.515
H 1.969 0.746 -0.225
N 0.311 -2.989 -1.729
C 0.989 1.179 -0.042
C -0.086 -1.733 -1.038
S 0.572 0.786 1.693
O 1.151 -2.941 -2.603
H -1.562 1.671 1.079
H -1.246 1.685 2.842
O -0.277 -3.984 -1.327
O 0.030 -0.596 1.673
H -0.700 -1.915 -0.165
H -0.487 2.915 1.798
C -0.061 0.574 -0.939
O -1.107 1.108 -1.198

Structure: C[S@@](=O)CC(=O)/N=C/[N+](=O)[O-]

17
C4H6N2O4S
C -2.079 -1.407 -1.208
H 3.288 0.328 0.133
C 2.285 0.557 0.466
H -1.681 -1.161 -2.190
H -1.851 1.244 -0.165
C 0.177 1.638 0.309
S -0.880 -0.940 0.042
O 0.420 -1.497 -0.403
O -0.065 2.585 1.004
H -2.214 -2.482 -1.116
H -3.022 -0.896 -1.019
O 2.885 -0.799 2.217
N 1.965 -0.163 1.737
C -0.876 0.827 -0.412
H -0.690 0.872 -1.486
N 1.496 1.332 -0.102
O 0.842 -0.039 2.194

Structure: C[S@@](=O)CC(=O)/N=C\[N+](=O)[O-]